Distorted molecules, calculated positions (bohr) and forces (hartree/bohr, ±0.00018). Atoms in the order of the SMILES, hydrogens last

**C=C[C@@H](C)N/C=C\O**

Energy above the relaxed shape: 0.0186 hartree

atom x y z Fx Fy Fz
C1 5.667 0.912 0.299 -0.0117 -0.0108 0.0133
C2 3.259 1.586 -0.069 0.0120 0.0138 -0.0144
C3 1.081 0.032 0.631 -0.0353 -0.0013 0.0455
C4 -0.644 1.494 2.598 -0.0150 -0.0308 -0.0432
N5 -0.420 -0.661 -1.547 -0.0057 0.0066 -0.0199
C6 -2.403 -2.511 -1.216 0.1249 -0.0352 0.0428
C7 -4.671 -1.966 -1.625 -0.1086 0.0458 -0.0425
O8 -5.383 0.352 -2.617 0.0016 -0.0136 0.0090
H9 7.172 2.159 -0.216 0.0072 0.0015 -0.0013
H10 6.084 -0.858 1.330 0.0003 0.0121 -0.0107
H11 2.801 3.396 -0.993 0.0036 -0.0089 0.0037
H12 1.687 -1.665 1.621 0.0081 -0.0057 0.0023
H13 0.287 1.805 4.299 0.0204 0.0082 0.0285
H14 -2.360 0.364 3.022 0.0100 0.0061 -0.0053
H15 -1.218 3.232 1.713 -0.0034 0.0098 0.0001
H16 0.849 -1.218 -2.864 -0.0058 -0.0040 -0.0056
H17 -1.836 -4.313 -0.329 -0.0066 0.0069 -0.0078
H18 -6.274 -3.227 -1.530 0.0034 -0.0012 0.0060
H19 -3.815 1.289 -2.714 0.0008 0.0007 -0.0006

**CS(=O)(=O)/C=C/C=N\C=O**

Energy above the relaxed shape: 0.0994 hartree

atom x y z Fx Fy Fz
C1 -3.754 2.695 3.012 0.0004 0.0005 -0.0023
S2 -3.007 -0.482 2.342 0.0045 -0.0048 0.0101
O3 -5.322 -1.861 2.090 0.0039 0.0021 -0.0025
O4 -1.095 -1.286 4.079 -0.0009 0.0007 -0.0023
C5 -1.644 -0.321 -0.690 -0.1764 0.0346 -0.0008
C6 0.466 -0.655 -1.495 0.2191 -0.0555 0.1690
C7 1.944 -0.772 -3.534 0.0042 0.0081 -0.1123
N8 4.269 -1.123 -4.046 -0.0023 -0.0006 0.0114
C9 6.085 -1.402 -2.141 0.0007 -0.0004 0.0059
O10 6.739 0.269 -0.743 0.0011 0.0002 -0.0012
H11 -2.021 3.793 3.086 0.0002 -0.0002 -0.0001
H12 -4.676 2.676 4.851 0.0004 -0.0009 -0.0005
H13 -5.045 3.404 1.581 0.0000 0.0000 -0.0001
H14 -2.939 0.049 -2.229 -0.0242 0.0048 0.0051
H15 1.999 -1.127 0.627 -0.0393 0.0116 -0.0562
H16 0.665 -0.473 -5.113 0.0087 -0.0006 -0.0230
H17 6.982 -3.275 -2.165 -0.0001 0.0003 -0.0003

**C=C[C@@H](C=O)Oc1ccccc1**

Energy above the relaxed shape: 0.0691 hartree

atom x y z Fx Fy Fz
C1 3.962 -4.628 2.763 0.0135 -0.0103 0.0202
C2 2.290 -4.932 0.870 0.0350 -0.0550 0.0175
C3 0.642 -3.037 -0.176 -0.0260 -0.0116 -0.0676
C4 -2.075 -3.667 0.231 -0.0630 -0.0700 -0.0044
O5 -3.249 -5.168 -1.190 0.0300 0.0481 0.0390
O6 1.040 -0.830 0.939 0.0343 0.0408 0.0329
C7 0.076 1.295 -0.036 0.0206 0.0402 0.0220
C8 -1.475 1.382 -2.131 -0.0450 0.0251 -0.0077
C9 -2.723 3.708 -2.749 0.0446 -0.0092 -0.0008
C10 -1.868 6.003 -1.541 -0.0826 0.0059 -0.0913
C11 -0.227 5.986 0.317 0.0580 -0.0641 0.0698
C12 0.843 3.510 1.245 -0.1135 0.0451 -0.1322
H13 4.213 -2.755 3.692 -0.0022 -0.0192 -0.0086
H14 5.140 -6.318 3.586 -0.0259 0.0372 -0.0227
H15 2.192 -6.850 0.020 -0.0050 0.0171 0.0050
H16 0.834 -2.992 -2.356 0.0036 0.0010 0.0289
H17 -2.988 -3.021 2.148 0.0159 -0.0041 -0.0332
H18 -2.133 -0.342 -3.027 0.0040 0.0041 -0.0020
H19 -3.904 3.727 -4.467 0.0037 0.0034 0.0164
H20 -2.762 7.780 -2.434 0.0186 -0.0260 0.0245
H21 0.258 7.643 1.377 0.0052 0.0060 -0.0009
H22 1.966 3.631 2.655 0.0763 -0.0046 0.0950

**CP(C)CC(=O)/C=C(/O)C1CCC1**

Energy above the relaxed shape: 0.4189 hartree

atom x y z Fx Fy Fz
C1 -5.866 6.763 -1.815 0.0339 0.0265 0.0325
P2 -2.838 4.861 -1.854 0.0142 0.1138 0.1243
C3 -2.576 3.548 -4.598 -0.1683 0.0808 -0.1664
C4 -4.084 2.396 -0.078 0.1181 -0.0001 0.1627
C5 -1.804 0.006 0.235 -0.0284 0.0333 0.0090
O6 -2.129 -1.955 -0.980 0.0135 0.0385 0.0261
C7 0.290 0.845 2.215 -0.0021 -0.2307 -0.1138
C8 2.292 -0.898 2.220 -0.0340 0.1536 0.1169
O9 4.210 -0.015 4.269 -0.0324 0.0020 -0.0538
C10 2.306 -3.313 1.440 0.3213 0.0494 0.1882
C11 4.700 -3.909 -0.325 0.0514 0.0155 0.0343
C12 5.299 -6.246 1.216 -0.0945 -0.0889 -0.0738
C13 3.608 -5.599 3.504 -0.0447 0.0176 -0.1109
H14 -6.298 7.575 0.208 0.0082 -0.0287 -0.0365
H15 -5.649 8.529 -2.911 -0.0086 -0.0172 -0.0075
H16 -7.058 5.260 -2.431 -0.0298 0.0060 -0.0082
H17 -4.561 2.613 -5.297 0.0477 0.0119 0.0121
H18 -2.187 5.122 -6.311 -0.0101 -0.0372 0.0490
H19 -1.206 2.463 -4.722 0.1263 -0.1123 -0.0120
H20 -5.271 1.474 -1.051 -0.1115 -0.0699 -0.0606
H21 -4.646 2.938 2.552 0.0121 -0.0150 -0.0892
H22 0.236 2.571 2.509 0.0018 0.1613 0.0408
H23 3.743 1.822 4.424 0.0118 -0.0375 -0.0015
H24 1.298 -4.009 0.479 -0.2858 -0.1555 -0.2133
H25 5.010 -3.628 -2.374 -0.0254 -0.0140 0.0070
H26 6.271 -2.810 0.345 0.0052 0.0263 0.0061
H27 4.259 -8.156 -0.110 0.0279 0.0493 0.0437
H28 7.131 -6.876 1.412 0.0411 -0.0068 0.0105
H29 4.723 -4.456 4.525 0.0246 0.0293 0.0665
H30 1.983 -6.776 3.947 0.0163 -0.0013 0.0178

**C=C[C@@H](NC(C)=O)S/C=C\[N+](=O)[O-]**

Energy above the relaxed shape: 0.0562 hartree

atom x y z Fx Fy Fz
C1 6.749 0.257 1.601 -0.0686 -0.0270 -0.0564
C2 4.884 -0.456 -0.152 0.0156 0.0626 0.1205
C3 2.150 0.128 0.379 -0.0096 0.0024 0.0384
N4 1.069 1.635 -1.512 -0.0157 0.0190 -0.0819
C5 -0.793 3.560 -1.158 0.0425 -0.0330 0.0395
C6 -1.538 4.863 -3.552 0.0193 0.0591 0.0524
O7 -1.503 4.015 1.039 0.0026 0.0000 -0.0452
S8 0.515 -2.917 0.711 0.0041 -0.0122 -0.0013
C9 -2.421 -1.833 1.577 -0.0429 -0.0716 -0.0083
C10 -4.601 -3.399 1.857 0.0495 0.0587 0.0117
N11 -4.469 -6.102 1.646 -0.1042 0.0384 0.0200
O12 -6.597 -7.159 2.013 0.0348 0.0050 -0.0043
O13 -2.572 -7.075 1.062 0.0610 -0.0374 -0.0163
H14 6.243 1.126 3.334 -0.0043 0.0073 0.0105
H15 8.615 -0.253 1.272 0.0316 -0.0047 -0.0049
H16 5.149 -1.322 -1.799 0.0223 -0.0363 -0.0652
H17 1.736 1.096 2.227 0.0146 -0.0056 -0.0178
H18 1.515 1.050 -3.467 -0.0161 0.0207 0.0575
H19 -1.537 6.978 -3.043 -0.0011 -0.0307 -0.0091
H20 -0.289 4.631 -5.084 0.0093 -0.0108 -0.0179
H21 -3.404 4.383 -3.802 -0.0427 -0.0111 -0.0197
H22 -2.535 0.146 1.650 -0.0099 0.0228 0.0085
H23 -6.311 -2.521 2.651 0.0080 -0.0156 -0.0107

**C=C/C=C(/Br)C=O**

Energy above the relaxed shape: 0.0396 hartree

atom x y z Fx Fy Fz
C1 3.513 -2.139 1.534 -0.0712 -0.0796 -0.0269
C2 1.133 -1.517 0.639 0.1172 0.0809 0.0385
C3 0.654 1.224 0.292 0.0112 -0.0660 0.0108
C4 -1.467 2.020 -0.642 -0.0496 0.0243 -0.0355
Br5 -1.923 5.517 -1.018 -0.0033 0.0136 -0.0022
C6 -3.771 0.548 -1.636 0.0636 0.0961 0.0421
O7 -3.915 -1.585 -1.379 -0.0126 -0.1333 0.0001
H8 4.876 -0.905 2.091 0.0345 0.0368 0.0128
H9 3.943 -4.267 1.657 -0.0034 0.0382 0.0011
H10 -0.066 -2.842 0.153 -0.0609 -0.0600 -0.0237
H11 2.107 2.478 0.790 0.0161 0.0145 0.0082
H12 -5.280 1.699 -2.044 -0.0417 0.0343 -0.0253